Electron affinities of radicals, computed (gas phase, 298.15 K, ±2 kJ/mol)

| radical | anion | electron affinity (kJ/mol) |
| --- | --- | --- |
| CSC(B(O)OCOC=N[O])c1nc(NC(C)=O)c(Cl)s1 | CSC(B(O)OCOC=N[O-])c1nc(NC(C)=O)c(Cl)s1 | 215 |
| N#C[CH]COC=CBr | N#C[CH-]COC=CBr | 219 |
| [O]CCC(Cl)CCCc1ccccc1 | [O-]CCC(Cl)CCCc1ccccc1 | 221 |
| COCOC(=O)[C](N)C(=O)O | COCOC(=O)[C-](N)C(=O)O | 222 |
| O=C1NC[C]1c1ccc(C(F)(F)F)cc1 | O=C1NC[C-]1c1ccc(C(F)(F)F)cc1 | 229 |
| [CH2]C(=O)Nc1nc(C(SC)B(O)OCOC=NO)sc1Cl | [CH2-]C(=O)Nc1nc(C(SC)B(O)OCOC=NO)sc1Cl | 248 |
| [NH]C(=O)C1CCCC(F)N1 | [NH-]C(=O)C1CCCC(F)N1 | 303 |
| CSC(B(O)OCOC=NO)c1nc([N]C(C)=O)c(Cl)s1 | CSC(B(O)OCOC=NO)c1nc([N-]C(C)=O)c(Cl)s1 | 309 |
| O=C1[N]CC1c1ccc(C(F)(F)F)cc1 | O=C1[N-]CC1c1ccc(C(F)(F)F)cc1 | 310 |
| CC(CF)OC(=O)[CH]C(=O)O | CC(CF)OC(=O)[CH-]C(=O)O | 312 |
| [C]#C[SiH2]C | [C-]#C[SiH2]C | 320 |
| CC(CF)OC(=O)CC([O])=O | CC(CF)OC(=O)CC(=O)[O-] | 378 |
| CSC(B([O])OCOC=NO)c1nc(NC(C)=O)c(Cl)s1 | CSC(B([O-])OCOC=NO)c1nc(NC(C)=O)c(Cl)s1 | 398 |
| O=C[C](C(=O)O)C(=O)O | O=C[C-](C(=O)O)C(=O)O | 417 |
| [O]C(=O)C(C=O)C(=O)O | O=CC(C(=O)[O-])C(=O)O | 482 |